Computed positions (Å), molecules relaxed and distorted. Atoms in the order of the SMILES, hydrogens last

**N#Cc1ccc(C[C@H](CN)c2ccncc2)cc1**

Relaxed:
33
positions
N -6.451 0.049 2.303
C -5.429 -0.023 1.762
C -4.162 -0.110 1.098
C -3.445 -1.308 1.117
C -2.218 -1.382 0.475
C -1.686 -0.276 -0.191
C -0.336 -0.358 -0.844
C 0.803 -0.203 0.177
C 0.786 1.174 0.853
N 0.924 2.245 -0.131
C 2.161 -0.470 -0.425
C 3.163 -1.056 0.346
C 4.422 -1.259 -0.202
N 4.751 -0.920 -1.452
C 3.790 -0.358 -2.187
C 2.499 -0.115 -1.728
C -2.415 0.913 -0.205
C -3.645 1.003 0.432
H -3.854 -2.167 1.628
H -1.667 -2.314 0.486
H -0.253 0.425 -1.595
H -0.225 -1.320 -1.346
H 0.649 -0.939 0.971
H -0.172 1.302 1.356
H 1.566 1.186 1.623
H 0.773 3.142 0.310
H 1.866 2.261 -0.501
H 2.964 -1.359 1.366
H 5.205 -1.720 0.386
H 4.065 -0.088 -3.199
H 1.779 0.342 -2.391
H -2.007 1.775 -0.716
H -4.206 1.925 0.419

0.617 eV higher:
33
positions
N -6.433 0.049 2.272
C -5.430 -0.032 1.792
C -4.172 -0.062 1.103
C -3.441 -1.289 1.093
C -2.230 -1.408 0.493
C -1.703 -0.281 -0.179
C -0.350 -0.336 -0.835
C 0.798 -0.187 0.183
C 0.821 1.177 0.866
N 0.924 2.263 -0.098
C 2.164 -0.479 -0.415
C 3.177 -1.060 0.334
C 4.432 -1.218 -0.210
N 4.736 -0.902 -1.476
C 3.800 -0.349 -2.184
C 2.502 -0.108 -1.713
C -2.445 0.889 -0.195
C -3.674 0.994 0.465
H -3.847 -2.171 1.605
H -1.694 -2.333 0.482
H -0.257 0.408 -1.578
H -0.180 -1.300 -1.341
H 0.664 -0.955 0.982
H -0.195 1.317 1.351
H 1.569 1.125 1.640
H 0.753 3.111 0.304
H 1.884 2.236 -0.506
H 2.973 -1.331 1.383
H 5.180 -1.709 0.368
H 4.073 -0.113 -3.173
H 1.772 0.341 -2.390
H -1.995 1.777 -0.704
H -4.220 1.920 0.406

**CO[C@H]1NC(=O)[C@@H]1c1ccco1**

Relaxed:
21
positions
C -2.593 1.348 -0.198
O -1.790 1.615 0.939
C -0.462 1.273 0.701
N 0.372 1.551 1.843
C 0.795 0.263 2.032
O 1.588 -0.237 2.779
C -0.095 -0.236 0.875
C 0.627 -0.911 -0.218
C 1.916 -1.298 -0.382
C 1.994 -1.890 -1.686
C 0.747 -1.813 -2.208
O -0.107 -1.219 -1.328
H -2.269 1.945 -1.054
H -3.612 1.615 0.064
H -2.551 0.291 -0.471
H -0.112 1.714 -0.237
H 0.638 2.416 2.281
H -0.960 -0.802 1.221
H 2.699 -1.193 0.348
H 2.858 -2.314 -2.164
H 0.317 -2.120 -3.143

2.096 eV higher:
21
positions
C -2.593 1.348 -0.198
O -2.188 1.718 1.010
C -0.462 1.273 0.701
N 0.372 1.551 1.843
C 0.795 0.263 2.032
O 1.588 -0.237 2.779
C -0.095 -0.236 0.875
C 0.627 -0.911 -0.218
C 1.916 -1.298 -0.382
C 1.994 -1.890 -1.686
C 0.747 -1.813 -2.208
O -0.107 -1.219 -1.328
H -2.269 1.945 -1.054
H -3.612 1.615 0.064
H -2.551 0.291 -0.471
H -0.112 1.714 -0.237
H 0.638 2.416 2.281
H -0.960 -0.802 1.221
H 2.699 -1.193 0.348
H 2.858 -2.314 -2.164
H 0.317 -2.120 -3.143